Proton affinities of CC(C)c1cccc(C(=O)CC2CC2)c1 (computed, gas phase, 298.15 K, ±3 kJ/mol):

ion formed: atom; proton affinity (kJ/mol)
CC(C)c1cccc(C(=[OH+])CC2CC2)c1: O; 899.5